## Geometry and vibrations, computed (isolated molecules, Å, at the energy minimum)

### O=N[C@@H](CCO)CCCO, C6H13NO3

23
O=N[C@@H](CCO)CCCO C6H13NO3
O 2.67 0.84 -1.88
N 2.44 0.83 -0.70
C 1.13 0.19 -0.35
C 1.51 -1.20 0.17
C 0.34 -2.05 0.64
O -0.59 -2.34 -0.38
C 0.48 1.12 0.68
C -1.04 1.03 0.84
C -1.84 1.31 -0.42
O -1.82 0.13 -1.24
H 0.55 0.11 -1.26
H 2.03 -1.73 -0.63
H 2.22 -1.07 1.00
H 0.73 -3.01 0.98
H -0.14 -1.58 1.51
H -1.03 -1.53 -0.65
H 0.95 0.96 1.65
H 0.72 2.15 0.39
H -1.35 0.06 1.23
H -1.33 1.77 1.58
H -1.41 2.15 -0.97
H -2.87 1.55 -0.16
H -2.36 0.28 -2.02

Harmonic vibrations (cm^-1): 45, 59, 79, 90, 148, 175, 228, 246, 258, 311, 345, 378, 420, 481, 495, 558, 609, 789, 832, 852, 896, 920, 954, 1005, 1049, 1075, 1105, 1117, 1132, 1156, 1203, 1220, 1246, 1268, 1297, 1317, 1324, 1363, 1391, 1400, 1406, 1414, 1452, 1457, 1479, 1489, 1496, 1526, 1530, 1588, 3016, 3016, 3023, 3028, 3048, 3066, 3071, 3083, 3094, 3102, 3105, 3735, 3861
Zero-point energy: 5.388 eV
Entropy at 298.15 K (vibrations below 60 cm^-1 counted as 60): 445.6 J/(mol K)
Rotational constants (GHz): 1.368, 1.033, 0.781

### N[C@@H]1C[C@@H]2S[C@H](Cl)C[C@H]12, C6H10ClNS

19
N[C@@H]1C[C@@H]2S[C@H](Cl)C[C@H]12 C6H10ClNS
N -0.47 -0.63 -1.97
C -1.12 -0.13 -0.79
C -0.92 1.34 -0.31
C -0.63 0.81 1.12
S 0.97 1.21 1.85
C 1.83 -0.03 0.88
Cl 2.49 0.62 -0.69
C 0.85 -1.17 0.64
C -0.58 -0.64 0.58
H -0.98 -0.35 -2.80
H 0.47 -0.25 -2.06
H -2.18 -0.36 -0.87
H -1.78 2.00 -0.40
H -0.05 1.81 -0.76
H -1.40 1.02 1.85
H 2.71 -0.34 1.42
H 1.11 -1.73 -0.26
H 0.94 -1.84 1.49
H -1.26 -1.34 1.07

Harmonic vibrations (cm^-1): 108, 120, 204, 257, 289, 328, 344, 387, 464, 525, 575, 634, 682, 730, 774, 779, 849, 880, 938, 954, 984, 995, 1049, 1084, 1094, 1148, 1169, 1201, 1206, 1242, 1247, 1261, 1280, 1287, 1296, 1344, 1356, 1434, 1481, 1485, 1667, 3060, 3071, 3075, 3094, 3116, 3117, 3137, 3140, 3502, 3592
Zero-point energy: 4.280 eV
Entropy at 298.15 K (vibrations below 60 cm^-1 counted as 60): 379.4 J/(mol K)
Rotational constants (GHz): 1.510, 1.241, 0.914

### CC(=O)C[C@@H](COC(F)(F)F)C(=O)O, C7H9F3O4

23
CC(=O)C[C@@H](COC(F)(F)F)C(=O)O C7H9F3O4
C 0.17 1.16 3.27
C -0.60 1.20 1.99
O -1.77 1.51 1.94
C 0.17 0.84 0.72
C -0.74 0.20 -0.31
C -0.12 0.11 -1.68
O 1.05 -0.72 -1.55
C 1.73 -0.93 -2.69
F 2.77 -1.69 -2.42
F 2.16 0.21 -3.24
F 0.99 -1.55 -3.62
C -1.18 -1.16 0.19
O -0.90 -1.63 1.26
O -1.96 -1.80 -0.71
H 1.12 1.69 3.17
H -0.41 1.58 4.08
H 0.41 0.11 3.49
H 0.57 1.78 0.32
H 1.01 0.19 0.96
H -1.65 0.80 -0.41
H -0.80 -0.35 -2.40
H 0.18 1.10 -2.03
H -2.20 -2.65 -0.32

Harmonic vibrations (cm^-1): 18, 35, 41, 52, 75, 93, 125, 156, 177, 191, 274, 313, 353, 437, 441, 466, 473, 513, 575, 598, 625, 626, 632, 696, 760, 802, 834, 873, 943, 954, 1007, 1016, 1080, 1126, 1143, 1175, 1195, 1205, 1237, 1262, 1277, 1306, 1317, 1331, 1385, 1404, 1424, 1444, 1466, 1474, 1486, 1526, 1778, 1818, 3042, 3044, 3065, 3075, 3115, 3122, 3138, 3166, 3772
Zero-point energy: 4.561 eV
Entropy at 298.15 K (vibrations below 60 cm^-1 counted as 60): 510.0 J/(mol K)
Rotational constants (GHz): 1.179, 0.355, 0.319

### C[C@@H]([C@@H]1C[C@@H]2CC[C@@H](S)[C@@H]2C1)[C@H]1CCNO1, C13H23NOS

39
C[C@@H]([C@@H]1C[C@@H]2CC[C@@H](S)[C@@H]2C1)[C@H]1CCNO1 C13H23NOS
C 2.43 0.68 -1.43
C 1.14 -0.11 -1.23
C 0.37 0.38 -0.00
C 1.15 0.26 1.31
C 0.09 0.45 2.40
C 0.29 -0.33 3.72
C -1.09 -0.90 4.04
C -1.60 -1.30 2.66
S -3.38 -1.63 2.53
C -1.23 -0.11 1.78
C -0.92 -0.41 0.31
C 0.25 -0.09 -2.47
C -0.22 1.29 -2.97
C 0.06 1.20 -4.47
N 0.34 -0.21 -4.75
O 0.99 -0.64 -3.56
H 2.24 1.76 -1.45
H 2.90 0.40 -2.37
H 3.13 0.49 -0.63
H 1.40 -1.16 -1.06
H 0.10 1.43 -0.15
H 1.97 0.97 1.39
H 1.58 -0.75 1.38
H -0.03 1.51 2.61
H 0.69 0.29 4.52
H 1.00 -1.15 3.56
H -1.07 -1.73 4.74
H -1.74 -0.13 4.45
H -1.06 -2.18 2.31
H -3.40 -2.72 3.30
H -2.02 0.64 1.86
H -1.74 -0.16 -0.36
H -0.72 -1.48 0.18
H -0.62 -0.73 -2.30
H -1.28 1.43 -2.75
H 0.33 2.10 -2.50
H -0.76 1.54 -5.10
H 0.95 1.77 -4.73
H -0.55 -0.71 -4.75

Harmonic vibrations (cm^-1): 21, 36, 48, 66, 99, 116, 159, 176, 195, 214, 240, 266, 269, 311, 324, 362, 376, 397, 441, 515, 569, 590, 604, 626, 668, 679, 773, 816, 826, 861, 881, 889, 895, 904, 907, 938, 957, 961, 970, 975, 988, 999, 1021, 1042, 1045, 1060, 1075, 1084, 1088, 1108, 1134, 1137, 1163, 1178, 1180, 1200, 1226, 1229, 1238, 1264, 1267, 1275, 1282, 1299, 1306, 1316, 1324, 1326, 1336, 1339, 1344, 1351, 1362, 1363, 1375, 1381, 1396, 1408, 1421, 1472, 1489, 1494, 1495, 1502, 1505, 1508, 1514, 1519, 2700, 2990, 2998, 3009, 3013, 3022, 3031, 3038, 3038, 3042, 3049, 3057, 3070, 3076, 3095, 3097, 3100, 3107, 3109, 3116, 3133, 3135, 3392
Zero-point energy: 9.470 eV
Entropy at 298.15 K (vibrations below 60 cm^-1 counted as 60): 534.4 J/(mol K)
Rotational constants (GHz): 0.929, 0.218, 0.189

### C[C@@H]([C@@H]1C[C@@H]2CC[C@H](S)[C@H]2C1)[C@@H]1CCNO1, C13H23NOS

39
C[C@@H]([C@@H]1C[C@@H]2CC[C@H](S)[C@H]2C1)[C@@H]1CCNO1 C13H23NOS
C -2.43 0.54 -1.08
C -0.91 0.36 -1.10
C -0.43 -0.39 0.14
C -0.93 0.22 1.48
C 0.19 -0.12 2.44
C 0.48 0.56 3.77
C 2.02 0.40 3.92
C 2.54 -0.14 2.55
S 4.20 0.44 2.09
C 1.41 0.21 1.61
C 1.14 -0.45 0.27
C -0.46 -0.35 -2.37
C -0.82 0.34 -3.70
C -1.72 -0.69 -4.38
N -1.34 -1.97 -3.80
O -1.12 -1.64 -2.42
H -2.79 1.04 -1.98
H -2.73 1.15 -0.23
H -2.92 -0.42 -1.01
H -0.43 1.35 -1.11
H -0.81 -1.41 0.07
H -1.91 -0.16 1.76
H -1.01 1.31 1.39
H 0.19 -1.21 2.59
H -0.06 0.13 4.61
H 0.21 1.61 3.71
H 2.29 -0.28 4.72
H 2.49 1.36 4.14
H 2.65 -1.22 2.59
H 3.89 1.74 2.07
H 1.42 1.30 1.47
H 1.48 -1.49 0.28
H 1.64 0.05 -0.55
H 0.61 -0.53 -2.33
H 0.08 0.53 -4.28
H -1.32 1.30 -3.54
H -2.77 -0.51 -4.15
H -1.59 -0.73 -5.46
H -0.41 -2.22 -4.15

Harmonic vibrations (cm^-1): 31, 37, 49, 71, 83, 106, 171, 179, 200, 215, 234, 260, 265, 310, 324, 350, 394, 412, 460, 480, 530, 584, 617, 634, 654, 705, 750, 793, 811, 832, 870, 891, 898, 903, 933, 940, 955, 961, 965, 991, 998, 1000, 1008, 1014, 1049, 1064, 1064, 1099, 1104, 1115, 1138, 1142, 1150, 1172, 1178, 1212, 1226, 1233, 1240, 1264, 1271, 1278, 1285, 1293, 1299, 1309, 1317, 1319, 1326, 1331, 1339, 1350, 1363, 1371, 1374, 1398, 1405, 1411, 1422, 1464, 1490, 1494, 1496, 1501, 1504, 1512, 1512, 1521, 2690, 2969, 2987, 2991, 3015, 3021, 3043, 3046, 3046, 3047, 3055, 3065, 3070, 3074, 3097, 3098, 3101, 3114, 3118, 3118, 3130, 3133, 3394
Zero-point energy: 9.466 eV
Entropy at 298.15 K (vibrations below 60 cm^-1 counted as 60): 535.6 J/(mol K)
Rotational constants (GHz): 0.991, 0.210, 0.187